Calculated effects of one substituent (isolated molecules, 298.15 K, ±0.02 eV)

Bond dissociation enthalpy:

substituent: molecule, product, bond dissociation enthalpy (eV)
- bromo: O=C(CBr)OCOc1ccccc1, O=[C]CBr + [O]COc1ccccc1, 4.113
- mercapto: O=C(CS)OCOc1ccccc1, O=[C]CS + [O]COc1ccccc1, 4.189
- amino: NCC(=O)OCOc1ccccc1, NC[C]=O + [O]COc1ccccc1, 4.198
- H: CC(=O)OCOc1ccccc1, C[C]=O + [O]COc1ccccc1, 4.214
- isopropyl: CC(C)CC(=O)OCOc1ccccc1, CC(C)C[C]=O + [O]COc1ccccc1, 4.249

- methylthio: CSCNC(=O)CC(=O)O, CSC[NH] + O=[C]CC(=O)O, 4.330
- formyl: O=CCNC(=O)CC(=O)O, [NH]CC=O + O=[C]CC(=O)O, 4.341
- H: CNC(=O)CC(=O)O, C[NH] + O=[C]CC(=O)O, 4.342
- methyl: CCNC(=O)CC(=O)O, CC[NH] + O=[C]CC(=O)O, 4.344
- cyclopropyl: O=C(O)CC(=O)NCC1CC1, O=[C]CC(=O)O + [NH]CC1CC1, 4.358

Proton affinity:

substituent: molecule, product, proton affinity (eV)
- trifluoromethyl: CC1CC(=O)N(C(F)(F)F)C1, CC1CC(=[OH+])N(C(F)(F)F)C1, 8.800
- hydroxy: CC1CC(=O)N(O)C1, CC1CC(=[OH+])N(O)C1, 9.185
- methoxy: CON1CC(C)CC1=O, CON1CC(C)CC1=[OH+], 9.315
- acetamido: CC(=O)NN1CC(C)CC1=O, CC(=O)NN1CC(C)CC1=[OH+], 9.419
- ethyl: CCN1CC(C)CC1=O, CCN1CC(C)CC1=[OH+], 9.550